## Computed proton affinities (gas phase, 298.15 K, machine-learned potential, ±0.6 kcal/mol)

### CC(=O)CNc1cccc(C(=O)O)c1

{"ion_formed": "CC(=O)C[NH2+]c1cccc(C(=O)O)c1", "atom": "N", "proton_affinity_kcal_per_mol": 216.5}
{"ion_formed": "CC(=O)CNc1cccc(C(O)=[OH+])c1", "atom": "O", "proton_affinity_kcal_per_mol": 203.1}

### CC(=O)CNc1cccc(C(C)(C)C)c1

{"ion_formed": "CC(=O)C[NH2+]c1cccc(C(C)(C)C)c1", "atom": "N", "proton_affinity_kcal_per_mol": 222.8}